Reaction energies, computed (gas phase, 298.15 K, from a machine-learned potential, ±0.7 kcal/mol)

{"reaction": "CN(C)CNC(=O)NCC(F)(F)F + methane, C → CC(F)(F)F + CNC(=O)NCN(C)C", "delta_h_kcal_per_mol": 3.9, "gibbs_energy_of_reaction_kcal_per_mol": 1.2, "log10_k": -0.9}
{"reaction": "CN(C)CNC(=O)NCC(F)(F)F + methane, C → CCNC(=O)NCN(C)C + fluoroform, FC(F)F", "delta_h_kcal_per_mol": 8.1, "gibbs_energy_of_reaction_kcal_per_mol": 5.9, "log10_k": -4.3}
{"reaction": "CN(C)CNC(=O)NCC(F)(F)F + chlorine, ClCl → CN(C)C(Cl)NC(=O)NCC(F)(F)F + hydrogen chloride, Cl", "delta_h_kcal_per_mol": -33.2, "gibbs_energy_of_reaction_kcal_per_mol": -32.6, "log10_k": 23.9}
{"reaction": "CN(C)CNC(=O)NCC(F)(F)F + chlorine, ClCl → CN(CCl)CNC(=O)NCC(F)(F)F + hydrogen chloride, Cl", "delta_h_kcal_per_mol": -33.2, "gibbs_energy_of_reaction_kcal_per_mol": -32.6, "log10_k": 23.9}
{"reaction": "CN(C)CNC(=O)NCC(F)(F)F + water, O → CN(C)CNC(=O)O + NCC(F)(F)F", "delta_h_kcal_per_mol": 3.8, "gibbs_energy_of_reaction_kcal_per_mol": 1.4, "log10_k": -1.0}
{"reaction": "CN(C)CNC(=O)NCC(F)(F)F + water, O → CN(C)CN + O=C(O)NCC(F)(F)F", "delta_h_kcal_per_mol": 6.4, "gibbs_energy_of_reaction_kcal_per_mol": 4.0, "log10_k": -2.9}
{"reaction": "NCC1CCCC(P(=O)(O)O)C1 + methane, C → CC1CCCC(P(=O)(O)O)C1 + methylamine, CN", "delta_h_kcal_per_mol": 4.2, "gibbs_energy_of_reaction_kcal_per_mol": 2.3, "log10_k": -1.7}
{"reaction": "NCC1CCCC(P(=O)(O)O)C1 + chlorine, ClCl → NC(Cl)C1CCCC(P(=O)(O)O)C1 + hydrogen chloride, Cl", "delta_h_kcal_per_mol": -35.9, "gibbs_energy_of_reaction_kcal_per_mol": -34.9, "log10_k": 25.6}
{"reaction": "NCC1CCCC(P(=O)(O)O)C1 + chlorine, ClCl → NCC1CC(P(=O)(O)O)CCC1Cl + hydrogen chloride, Cl", "delta_h_kcal_per_mol": -32.0, "gibbs_energy_of_reaction_kcal_per_mol": -30.9, "log10_k": 22.7}
{"reaction": "NNC#CC1CCCN1 + chlorine, ClCl → NNC#CC1CCC(Cl)N1 + hydrogen chloride, Cl", "delta_h_kcal_per_mol": -36.8, "gibbs_energy_of_reaction_kcal_per_mol": -36.0, "log10_k": 26.4}
{"reaction": "NNC#CC1CCCN1 + chlorine, ClCl → NNC#CC1CC(Cl)CN1 + hydrogen chloride, Cl", "delta_h_kcal_per_mol": -30.3, "gibbs_energy_of_reaction_kcal_per_mol": -29.3, "log10_k": 21.5}
{"reaction": "NNC#CC1CCCN1 + methane, C → C#CNN + CC1CCCN1", "delta_h_kcal_per_mol": 4.1, "gibbs_energy_of_reaction_kcal_per_mol": 3.1, "log10_k": -2.2}
{"reaction": "NNC#CC1CCCN1 + hydrogen, [H][H] → NNC=CC1CCCN1", "delta_h_kcal_per_mol": -48.8, "gibbs_energy_of_reaction_kcal_per_mol": -38.8, "log10_k": 28.4}
{"reaction": "C=CC(OC(C)=O)C(N)=O + hydrogen, [H][H] → CCC(OC(C)=O)C(N)=O", "delta_h_kcal_per_mol": -32.7, "gibbs_energy_of_reaction_kcal_per_mol": -23.8, "log10_k": 17.4}
{"reaction": "C=CC(OC(C)=O)C(N)=O + hydrogen bromide, Br → CC(=O)OC(C(N)=O)C(C)Br", "delta_h_kcal_per_mol": -20.6, "gibbs_energy_of_reaction_kcal_per_mol": -9.7, "log10_k": 7.1}
{"reaction": "C=CC(OC(C)=O)C(N)=O + chlorine, ClCl → C=CC(OC(=O)CCl)C(N)=O + hydrogen chloride, Cl", "delta_h_kcal_per_mol": -23.8, "gibbs_energy_of_reaction_kcal_per_mol": -23.0, "log10_k": 16.8}
{"reaction": "C=CC(OC(C)=O)C(N)=O + methane, C → propene, C=CC + CC(=O)OCC(N)=O", "delta_h_kcal_per_mol": 3.7, "gibbs_energy_of_reaction_kcal_per_mol": 0.8, "log10_k": -0.6}
{"reaction": "C=CC(OC(C)=O)C(N)=O + hydrogen chloride, Cl → CC(=O)OC(C(N)=O)C(C)Cl", "delta_h_kcal_per_mol": -18.7, "gibbs_energy_of_reaction_kcal_per_mol": -7.9, "log10_k": 5.8}
{"reaction": "C=CC(OC(C)=O)C(N)=O + bromine, BrBr → CC(=O)OC(C(N)=O)C(Br)CBr", "delta_h_kcal_per_mol": -29.5, "gibbs_energy_of_reaction_kcal_per_mol": -17.4, "log10_k": 12.7}
{"reaction": "C=CC(OC(C)=O)C(N)=O + water, O → CC(=O)OC(C(N)=O)C(C)O", "delta_h_kcal_per_mol": -15.4, "gibbs_energy_of_reaction_kcal_per_mol": -3.2, "log10_k": 2.4}
{"reaction": "C=CC(OC(C)=O)C(N)=O + water, O → C=CC(OC(C)=O)C(=O)O + ammonia, N", "delta_h_kcal_per_mol": 2.0, "gibbs_energy_of_reaction_kcal_per_mol": 2.1, "log10_k": -1.6}
{"reaction": "Clc1cccc2cc(Cc3ccccc3)[nH]c12 + chlorine, ClCl → Clc1cccc2cc(C(Cl)c3ccccc3)[nH]c12 + hydrogen chloride, Cl", "delta_h_kcal_per_mol": -27.3, "gibbs_energy_of_reaction_kcal_per_mol": -26.6, "log10_k": 19.5}
{"reaction": "Clc1cccc2cc(Cc3ccccc3)[nH]c12 + chlorine, ClCl → Clc1cc(Cl)c2[nH]c(Cc3ccccc3)cc2c1 + hydrogen chloride, Cl", "delta_h_kcal_per_mol": -28.8, "gibbs_energy_of_reaction_kcal_per_mol": -28.2, "log10_k": 20.7}
{"reaction": "Clc1cccc2cc(Cc3ccccc3)[nH]c12 + nitric acid, O[N+](=O)[O-] → O=[N+]([O-])c1c(Cc2ccccc2)[nH]c2c(Cl)cccc12 + water, O", "delta_h_kcal_per_mol": -32.2, "gibbs_energy_of_reaction_kcal_per_mol": -30.6, "log10_k": 22.4}
{"reaction": "Clc1cccc2cc(Cc3ccccc3)[nH]c12 + chlorine, ClCl → Clc1ccccc1Cc1cc2cccc(Cl)c2[nH]1 + hydrogen chloride, Cl", "delta_h_kcal_per_mol": -30.1, "gibbs_energy_of_reaction_kcal_per_mol": -29.1, "log10_k": 21.3}
{"reaction": "Clc1cccc2cc(Cc3ccccc3)[nH]c12 + methane, C → Cc1cc2cccc(Cl)c2[nH]1 + toluene, Cc1ccccc1", "delta_h_kcal_per_mol": 3.0, "gibbs_energy_of_reaction_kcal_per_mol": -0.8, "log10_k": 0.6}
{"reaction": "Clc1cccc2cc(Cc3ccccc3)[nH]c12 + nitric acid, O[N+](=O)[O-] → O=[N+]([O-])c1ccc(Cl)c2[nH]c(Cc3ccccc3)cc12 + water, O", "delta_h_kcal_per_mol": -31.4, "gibbs_energy_of_reaction_kcal_per_mol": -29.7, "log10_k": 21.8}
{"reaction": "N=CCc1ccccc1 + nitric acid, O[N+](=O)[O-] → N=CCc1ccccc1[N+](=O)[O-] + water, O", "delta_h_kcal_per_mol": -28.6, "gibbs_energy_of_reaction_kcal_per_mol": -26.7, "log10_k": 19.6}
{"reaction": "N=CCc1ccccc1 + chlorine, ClCl → N=CC(Cl)c1ccccc1 + hydrogen chloride, Cl", "delta_h_kcal_per_mol": -28.0, "gibbs_energy_of_reaction_kcal_per_mol": -27.3, "log10_k": 20.0}
{"reaction": "N=CCc1ccccc1 + nitric acid, O[N+](=O)[O-] → N=CCc1cccc([N+](=O)[O-])c1 + water, O", "delta_h_kcal_per_mol": -30.1, "gibbs_energy_of_reaction_kcal_per_mol": -29.0, "log10_k": 21.2}
{"reaction": "N=CCc1ccccc1 + chlorine, ClCl → N=CCc1ccccc1Cl + hydrogen chloride, Cl", "delta_h_kcal_per_mol": -29.7, "gibbs_energy_of_reaction_kcal_per_mol": -29.2, "log10_k": 21.4}
{"reaction": "N=CCc1ccccc1 + hydrogen, [H][H] → NCCc1ccccc1", "delta_h_kcal_per_mol": -23.1, "gibbs_energy_of_reaction_kcal_per_mol": -14.4, "log10_k": 10.5}
{"reaction": "N=CCc1ccccc1 + methane, C → C=N + ethylbenzene, CCc1ccccc1", "delta_h_kcal_per_mol": 8.3, "gibbs_energy_of_reaction_kcal_per_mol": 6.5, "log10_k": -4.8}
{"reaction": "N=CCc1ccccc1 + chlorine, ClCl → N=CCc1ccc(Cl)cc1 + hydrogen chloride, Cl", "delta_h_kcal_per_mol": -29.3, "gibbs_energy_of_reaction_kcal_per_mol": -29.1, "log10_k": 21.3}
{"reaction": "N=CCc1ccccc1 + methane, C → CC=N + toluene, Cc1ccccc1", "delta_h_kcal_per_mol": 2.8, "gibbs_energy_of_reaction_kcal_per_mol": 0.1, "log10_k": -0.1}
{"reaction": "O=[N+]([O-])c1cc2cccc([N+](=O)[O-])c2[nH]1 + 3 hydrogen, [H][H] → Nc1cc2cccc([N+](=O)[O-])c2[nH]1 + 2 water, O", "delta_h_kcal_per_mol": -112.8, "gibbs_energy_of_reaction_kcal_per_mol": -109.8, "log10_k": 80.5}
{"reaction": "O=[N+]([O-])c1cc2cccc([N+](=O)[O-])c2[nH]1 + nitric acid, O[N+](=O)[O-] → O=[N+]([O-])c1cc([N+](=O)[O-])c2[nH]c([N+](=O)[O-])cc2c1 + water, O", "delta_h_kcal_per_mol": -27.4, "gibbs_energy_of_reaction_kcal_per_mol": -26.0, "log10_k": 19.1}
{"reaction": "O=[N+]([O-])c1cc2cccc([N+](=O)[O-])c2[nH]1 + chlorine, ClCl → O=[N+]([O-])c1cc2c(Cl)ccc([N+](=O)[O-])c2[nH]1 + hydrogen chloride, Cl", "delta_h_kcal_per_mol": -28.6, "gibbs_energy_of_reaction_kcal_per_mol": -28.2, "log10_k": 20.6}
{"reaction": "O=[N+]([O-])c1cc2cccc([N+](=O)[O-])c2[nH]1 + chlorine, ClCl → O=[N+]([O-])c1cc2ccc(Cl)c([N+](=O)[O-])c2[nH]1 + hydrogen chloride, Cl", "delta_h_kcal_per_mol": -20.9, "gibbs_energy_of_reaction_kcal_per_mol": -20.4, "log10_k": 15.0}
{"reaction": "O=[N+]([O-])c1cc2cccc([N+](=O)[O-])c2[nH]1 + nitric acid, O[N+](=O)[O-] → O=[N+]([O-])c1[nH]c2c([N+](=O)[O-])cccc2c1[N+](=O)[O-] + water, O", "delta_h_kcal_per_mol": -17.7, "gibbs_energy_of_reaction_kcal_per_mol": -16.4, "log10_k": 12.0}
{"reaction": "O=[N+]([O-])c1cc2cccc([N+](=O)[O-])c2[nH]1 + 3 hydrogen, [H][H] → Nc1cccc2cc([N+](=O)[O-])[nH]c12 + 2 water, O", "delta_h_kcal_per_mol": -107.8, "gibbs_energy_of_reaction_kcal_per_mol": -104.9, "log10_k": 76.9}